Calculated positions (Å), relaxed positions (Å), forces (meV/Å, ±9) and work on the way back, half of force times distance (meV), distorted molecules. Atoms in the order of the SMILES, hydrogens last

# C/N=C\CCCO

atom	x (Å)	y (Å)	z (Å)	x0 (Å)	y0 (Å)	z0 (Å)	Fx (meV/Å)	Fy (meV/Å)	Fz (meV/Å)	work (meV)
C1	-2.325	-0.112	-0.229	-2.301	-0.141	-0.210	412	1926	2698	3
N2	-1.591	0.926	-0.951	-1.635	0.886	-0.995	-5456	-2325	-2375	219
C3	-0.554	1.416	-0.599	-0.531	1.375	-0.596	4845	1934	57	16
C4	0.241	1.076	0.581	0.283	1.058	0.628	19	780	3992	87
C5	1.521	0.376	0.304	1.582	0.339	0.256	2095	-579	-3875	168
C6	1.413	-1.051	-0.276	1.343	-1.053	-0.283	-4085	914	-461	144
O7	0.759	-1.790	0.739	0.744	-1.821	0.756	-253	-2091	650	40
H8	-1.706	-0.662	0.499	-1.653	-0.689	0.474	-124	343	6	-8
H9	-2.693	-0.856	-0.853	-2.759	-0.847	-0.901	-859	-839	-1581	63
H10	-3.186	0.386	0.343	-3.110	0.321	0.357	1131	-786	-916	62
H11	-0.010	2.112	-1.328	-0.089	2.129	-1.250	-820	-528	950	65
H12	0.542	2.066	1.098	0.531	2.006	1.112	-562	-1358	-691	39
H13	-0.318	0.469	1.396	-0.270	0.461	1.346	657	1102	-1507	49
H14	2.190	0.317	1.109	2.223	0.266	1.136	620	116	1506	28
H15	2.122	0.927	-0.511	2.125	0.916	-0.496	-868	-372	1071	9
H16	0.602	-1.023	-1.112	0.683	-1.012	-1.156	1870	127	574	64
H17	2.298	-1.551	-0.576	2.291	-1.500	-0.591	1048	86	-396	1
H18	0.603	-2.728	0.456	0.544	-2.693	0.413	330	1551	298	11

Sum of the work: 1058 meV. Energy above the relaxed shape: 1058 meV

# C=CC[C@@H]1C[C@@H]1O

atom	x (Å)	y (Å)	z (Å)	x0 (Å)	y0 (Å)	z0 (Å)	Fx (meV/Å)	Fy (meV/Å)	Fz (meV/Å)	work (meV)
C1	1.453	-0.805	1.527	1.451	-0.774	1.504	-130	1598	-2044	48
C2	1.759	0.140	0.606	1.741	0.143	0.579	-734	-321	-518	13
C3	0.959	0.488	-0.653	0.915	0.453	-0.635	-1122	-1545	737	58
C4	-0.296	-0.397	-0.799	-0.313	-0.404	-0.783	69	913	177	-2
C5	-1.587	0.189	-1.375	-1.563	0.186	-1.391	961	-514	108	11
C6	-1.509	-0.094	0.054	-1.512	-0.104	0.072	686	-385	865	9
O7	-1.453	1.003	0.917	-1.471	1.003	0.923	87	98	381	0
H8	2.116	-0.919	2.325	2.100	-0.933	2.353	631	-437	1233	15
H9	0.559	-1.388	1.421	0.570	-1.398	1.428	-107	-293	140	1
H10	2.640	0.756	0.688	2.643	0.733	0.698	336	-90	394	4
H11	0.616	1.509	-0.590	0.619	1.503	-0.593	118	459	-15	-1
H12	1.561	0.367	-1.550	1.542	0.357	-1.525	249	135	25	-3
H13	-0.128	-1.441	-0.977	-0.127	-1.452	-0.981	140	-291	-133	2
H14	-2.168	-0.451	-1.983	-2.183	-0.435	-2.018	-579	-327	-537	11
H15	-1.523	1.205	-1.637	-1.521	1.231	-1.661	-93	1008	-390	18
H16	-2.037	-0.960	0.429	-2.093	-0.940	0.441	-189	43	117	6
H17	-0.825	0.818	1.637	-0.799	0.831	1.589	-323	-47	-537	8

Sum of the work: 200 meV. Energy above the relaxed shape: 200 meV

# FC(F)(F)[C@@H]1CCC=C[C@H]1[C@@H]1CO1

atom	x (Å)	y (Å)	z (Å)	x0 (Å)	y0 (Å)	z0 (Å)	Fx (meV/Å)	Fy (meV/Å)	Fz (meV/Å)	work (meV)
F1	2.870	-0.691	-1.432	2.846	-0.693	-1.455	-1084	63	274	10
C2	1.697	-1.098	-0.812	1.748	-1.129	-0.819	3742	-1994	-448	128
F3	2.130	-1.491	0.414	2.135	-1.509	0.407	-761	198	-420	-2
F4	1.356	-2.225	-1.476	1.345	-2.237	-1.456	-335	608	455	3
C5	0.691	-0.064	-0.824	0.662	-0.077	-0.811	-2576	297	-556	32
C6	1.161	1.268	-0.309	1.161	1.278	-0.308	672	648	-626	3
C7	1.493	1.291	1.159	1.484	1.281	1.183	131	-2915	226	17
C8	0.427	0.605	1.990	0.424	0.589	1.983	204	86	-354	0
C9	-0.486	-0.201	1.449	-0.483	-0.230	1.447	-134	-401	-421	6
C10	-0.561	-0.549	-0.040	-0.567	-0.553	-0.020	-125	-81	772	8
C11	-1.821	0.080	-0.611	-1.817	0.062	-0.600	342	-1965	133	19
C12	-3.064	-0.704	-0.669	-3.057	-0.701	-0.714	371	841	-1303	32
O13	-2.194	-0.438	-1.875	-2.237	-0.453	-1.862	-1115	-2	876	30
H14	0.370	0.020	-1.893	0.375	0.012	-1.861	382	-11	732	13
H15	2.025	1.581	-0.912	2.024	1.597	-0.890	-205	22	242	3
H16	0.375	1.991	-0.507	0.367	2.002	-0.497	-160	72	-24	1
H17	2.476	0.807	1.355	2.447	0.802	1.371	-573	201	-125	7
H18	1.577	2.248	1.509	1.587	2.311	1.527	297	2613	684	90
H19	0.413	0.793	3.058	0.416	0.753	3.054	34	-24	-85	1
H20	-1.243	-0.673	2.074	-1.225	-0.697	2.083	130	130	-79	-1
H21	-0.678	-1.654	-0.135	-0.669	-1.635	-0.146	133	706	-56	8
H22	-1.893	1.122	-0.487	-1.890	1.143	-0.519	-141	1296	-13	14
H23	-3.089	-1.742	-0.400	-3.069	-1.731	-0.381	204	-258	198	3
H24	-4.038	-0.201	-0.695	-4.009	-0.186	-0.714	568	-131	-79	8

Sum of the work: 430 meV. Energy above the relaxed shape: 430 meV